Conformers, calculated (gas phase, atoms numbered as in the SMILES, hydrogens last, ±0.1 kcal/mol):

CN(C)[C@@H]1CCC[C@@]1(C=O)CC(=O)c1nnccc1S:

| conformer | shape | ΔE (kcal/mol) |
| --- | --- | --- |
| 1 | C1-N2-C4-C5 -86°; C7-C8-C9-O10 -88°; C7-C8-C11-C12 153°; C8-C11-C12-O13 -118°; C11-C12-C14-N15 7° | 0.00 |
| 2 | C1-N2-C4-C5 -47°; C7-C8-C9-O10 135°; C7-C8-C11-C12 -67°; C8-C11-C12-O13 14°; C11-C12-C14-N15 -10° | 0.30 |
| 3 | C1-N2-C4-C5 -81°; C7-C8-C9-O10 -26°; C7-C8-C11-C12 166°; C8-C11-C12-O13 82°; C11-C12-C14-N15 -12° | 0.41 |
| 4 | C1-N2-C4-C5 -81°; C7-C8-C9-O10 -30°; C7-C8-C11-C12 138°; C8-C11-C12-O13 -99°; C11-C12-C14-N15 4° | 1.94 |
| 5 | C1-N2-C4-C5 -95°; C7-C8-C9-O10 -13°; C7-C8-C11-C12 -63°; C8-C11-C12-O13 -75°; C11-C12-C14-N15 6° | 3.14 |

CN(C)[C@@H]1CCC[C@]1(C=O)CC(=O)c1nnccc1S:

| conformer | shape | ΔE (kcal/mol) |
| --- | --- | --- |
| 1 | C1-N2-C4-C5 -32°; C7-C8-C9-O10 89°; C7-C8-C11-C12 -151°; C8-C11-C12-O13 120°; C11-C12-C14-N15 -6° | 0.00 |
| 2 | C1-N2-C4-C5 -161°; C7-C8-C9-O10 103°; C7-C8-C11-C12 -79°; C8-C11-C12-O13 57°; C11-C12-C14-N15 -14° | 0.43 |
| 3 | C1-N2-C4-C5 -161°; C7-C8-C9-O10 103°; C7-C8-C11-C12 -78°; C8-C11-C12-O13 56°; C11-C12-C14-N15 -11° | 0.73 |
| 4 | C1-N2-C4-C5 180°; C7-C8-C9-O10 -108°; C7-C8-C11-C12 71°; C8-C11-C12-O13 -67°; C11-C12-C14-N15 14° | 1.69 |
| 5 | C1-N2-C4-C5 -100°; C7-C8-C9-O10 115°; C7-C8-C11-C12 -67°; C8-C11-C12-O13 70°; C11-C12-C14-N15 0° | 2.47 |

CN(C)[C@@H]1CCC[C@@H]1C(=O)Nc1c[nH]c(C(N)=O)n1:

| conformer | shape | ΔE (kcal/mol) |
| --- | --- | --- |
| 1 | C1-N2-C4-C5 -179°; C7-C8-C9-O10 48°; C8-C9-N11-C12 -179°; C9-N11-C12-C13 0°; N14-C15-C16-N17 179°; hydrogen bond N11-H···N2 1.90 Å | 0.00 |
| 2 | C1-N2-C4-C5 -76°; C7-C8-C9-O10 64°; C8-C9-N11-C12 178°; C9-N11-C12-C13 3°; N14-C15-C16-N17 -180°; hydrogen bond N11-H···N2 1.88 Å | 3.57 |
| 3 | C1-N2-C4-C5 -30°; C7-C8-C9-O10 123°; C8-C9-N11-C12 -172°; C9-N11-C12-C13 -13°; N14-C15-C16-N17 180°; hydrogen bond N11-H···N2 2.19 Å | 5.07 |

CN(C)[C@@H]1CCC[C@H]1C(=O)Nc1c[nH]c(C(N)=O)n1:

| conformer | shape | ΔE (kcal/mol) |
| --- | --- | --- |
| 1 | C1-N2-C4-C5 49°; C7-C8-C9-O10 -14°; C8-C9-N11-C12 -180°; C9-N11-C12-C13 -4°; N14-C15-C16-N17 179°; hydrogen bond N11-H···N2 2.06 Å | 0.00 |
| 2 | C1-N2-C4-C5 -74°; C7-C8-C9-O10 -12°; C8-C9-N11-C12 180°; C9-N11-C12-C13 -2°; N14-C15-C16-N17 179°; hydrogen bond N11-H···N2 2.11 Å | 0.39 |
| 3 | C1-N2-C4-C5 63°; C7-C8-C9-O10 72°; C8-C9-N11-C12 178°; C9-N11-C12-C13 1°; N14-C15-C16-N17 -180° | 3.60 |
| 4 | C1-N2-C4-C5 -50°; C7-C8-C9-O10 29°; C8-C9-N11-C12 -173°; C9-N11-C12-C13 -4°; N14-C15-C16-N17 180° | 4.07 |

CN(C)[C@@H]1CCC[C@@H]1CCCc1ccc(C(F)(F)F)nn1:

| conformer | shape | ΔE (kcal/mol) |
| --- | --- | --- |
| 1 | C1-N2-C4-C5 -57°; C7-C8-C9-C10 61°; C8-C9-C10-C11 56°; C9-C10-C11-C12 56°; C10-C11-C12-C13 67° | 0.00 |
| 2 | C1-N2-C4-C5 -180°; C7-C8-C9-C10 75°; C8-C9-C10-C11 -179°; C9-C10-C11-C12 -179°; C10-C11-C12-C13 91° | 0.99 |
| 3 | C1-N2-C4-C5 -179°; C7-C8-C9-C10 70°; C8-C9-C10-C11 80°; C9-C10-C11-C12 -67°; C10-C11-C12-C13 -67° | 1.20 |
| 4 | C1-N2-C4-C5 -178°; C7-C8-C9-C10 68°; C8-C9-C10-C11 64°; C9-C10-C11-C12 177°; C10-C11-C12-C13 -86° | 1.49 |
| 5 | C1-N2-C4-C5 -59°; C7-C8-C9-C10 97°; C8-C9-C10-C11 -68°; C9-C10-C11-C12 -63°; C10-C11-C12-C13 -59° | 2.04 |

CN(C)[C@@H]1CCC[C@@H]1NC(=O)c1cnno1:

| conformer | shape | ΔE (kcal/mol) |
| --- | --- | --- |
| 1 | C1-N2-C4-C5 -180°; C7-C8-N9-C10 72°; C8-N9-C10-O11 -6°; N9-C10-C12-C13 180° | 0.00 |
| 2 | C1-N2-C4-C5 -179°; C7-C8-N9-C10 75°; C8-N9-C10-O11 -6°; N9-C10-C12-C13 19° | 3.28 |
| 3 | C1-N2-C4-C5 -53°; C7-C8-N9-C10 72°; C8-N9-C10-O11 -8°; N9-C10-C12-C13 -13°; hydrogen bond N9-H···N2 2.16 Å | 3.85 |
| 4 | C1-N2-C4-C5 -29°; C7-C8-N9-C10 142°; C8-N9-C10-O11 -2°; N9-C10-C12-C13 -179° | 4.78 |
| 5 | C1-N2-C4-C5 49°; C7-C8-N9-C10 170°; C8-N9-C10-O11 -12°; N9-C10-C12-C13 175° | 5.39 |